**Isomers of C10H12FN5O3S, calculated (isolated molecules, 298.15 K, from a machine-learned potential, ±1.3 kJ/mol)**

isomer                                             enthalpy above the lowest of these (kJ/mol)
CC(C)(/C(=N/O)c1nnsc1C#N)[C@@H](C(N)=O)[C@@H](O)F  0
CC(C)(/C(=N\O)c1nnsc1C#N)[C@@H](C(N)=O)[C@H](O)F   5
CC(C)(/C(=N\O)c1nnsc1C#N)[C@@H](C(N)=O)[C@@H](O)F  7
CC(C)(/C(=N/O)c1nnsc1C#N)[C@@H](C(N)=O)[C@H](O)F   2